**Calculated reaction thermochemistry (isolated molecules, 298.15 K, ±2 to 5 kJ/mol)**

reaction	type	heat of reaction (kJ/mol)
CSCc1nnnc2ccccc12 + chlorine (ClCl) = CSCc1nnnc2cccc(Cl)c12 + hydrogen chloride (Cl)	chlorination of the aromatic ring	-101.9
BrC(CCCc1ccccc1)C1CO1 + chlorine (ClCl) = Clc1ccccc1CCCC(Br)C1CO1 + hydrogen chloride (Cl)	chlorination of the aromatic ring	-125.6
c1cc2nn[nH]c2cn1 + chlorine (ClCl) = Clc1cncc2[nH]nnc12 + hydrogen chloride (Cl)	chlorination of the aromatic ring	-111.3
O=C(O)Cc1cccc(OP(=O)(O)O)c1 + chlorine (ClCl) = O=C(O)C(Cl)c1cccc(OP(=O)(O)O)c1 + hydrogen chloride (Cl)	chlorination of a saturated carbon	-98.9
CN(C)c1ccc(S)c(-c2ccccc2)c1 + chlorine (ClCl) = CN(C)c1ccc(S)c(-c2ccccc2Cl)c1 + hydrogen chloride (Cl)	chlorination of the aromatic ring	-122.5
C#CCNC(=O)C[N+](=O)[O-] + 3 hydrogen ([H][H]) = C#CCNC(=O)CN + 2 water (O)	reduction of the nitro group with hydrogen	-453.1
COc1cscc1F + chlorine (ClCl) = COc1c(F)csc1Cl + hydrogen chloride (Cl)	chlorination of the aromatic ring	-93.5
N#Cc1cccc(C(=O)CF)c1 + water (O) = N#Cc1cccc(C(O)(O)CF)c1	hydration of the carbonyl group	-34.0
COC(=O)c1csc(S)n1 + chlorine (ClCl) = O=C(OCCl)c1csc(S)n1 + hydrogen chloride (Cl)	chlorination of a saturated carbon	-116.6
NS(=O)(=O)c1n[nH]cc1COc1cc2ncnnc2cc1Cl + chlorine (ClCl) = NS(=O)(=O)c1n[nH]cc1COc1cc2nc(Cl)nnc2cc1Cl + hydrogen chloride (Cl)	chlorination of the aromatic ring	-120.1
COC(=O)CNCBr + methane (C) = CCNCBr + methyl formate (COC=O)	exchange of groups with methane	34.5